Bond strengths, computed (isolated molecules, 298.15 K, ±0.5 kcal/mol)

N#CCNCN:

bond  radicals formed                     bond dissociation enthalpy (kcal/mol)
C-N   [CH2]C#N + [NH]CN                   74.9
C-N   N#CC[NH] + [CH2]N                   81.7
C-H   N#C[CH]NCN + [H] (hydrogen atom)    82.6
C-N   [CH2]NCC#N + [NH2] (amino radical)  83.3
C-H   N#CCN[CH]N + [H] (hydrogen atom)    92.2
N-H   N#CC[N]CN + [H] (hydrogen atom)     97.6
N-H   N#CCNC[NH] + [H] (hydrogen atom)    101.7
C-C   [C]#N + [CH2]NCN                    112.7

CC1CCN(CCO)C1:

bond  radicals formed                             bond dissociation enthalpy (kcal/mol)
C-C   [CH2]N1CCC(C)C1 + [CH2]O                    80.3
C-N   CC1CC[N]C1 + [CH2]CO                        80.4
C-C   [CH3] (methyl radical) + OCCN1C[CH]CC1      87.2
C-H   CC1C[CH]N(CCO)C1 + [H] (hydrogen atom)      91.4
C-H   CC1[CH]N(CCO)CC1 + [H] (hydrogen atom)      91.5
C-H   CC1CCN([CH]CO)C1 + [H] (hydrogen atom)      91.9
C-H   CC1CCN(C[CH]O)C1 + [H] (hydrogen atom)      93.8
C-H   C[C]1CCN(CCO)C1 + [H] (hydrogen atom)       95.6
C-O   [CH2]CN1CCC(C)C1 + [OH] (hydroxyl radical)  96.3
C-H   CC1[CH]CN(CCO)C1 + [H] (hydrogen atom)      97.6
C-H   [CH2]C1CCN(CCO)C1 + [H] (hydrogen atom)     101.6
O-H   CC1CCN(CC[O])C1 + [H] (hydrogen atom)       104.9

C=COCC(=C)C(F)F:

bond  radicals formed                           bond dissociation enthalpy (kcal/mol)
C-O   C=C[O] + [CH2]C(=C)C(F)F                  52.1
C-H   C=CO[CH]C(=C)C(F)F + [H] (hydrogen atom)  84.1
C-H   C=COCC(=C)[C](F)F + [H] (hydrogen atom)   92.3
C-O   [CH]=C (vinyl radical) + C=C(C[O])C(F)F   100.3
C-C   [CH2]OC=C + C=[C]C(F)F                    100.4
C-C   C=[C]COC=C + F[CH]F                       103.6
C-F   C=COCC(=C)[CH]F + [F] (fluorine atom)     106.7
C-H   C=[C]OCC(=C)C(F)F + [H] (hydrogen atom)   110.0
C-H   [CH]=C(COC=C)C(F)F + [H] (hydrogen atom)  112.6
C-H   [CH]=COCC(=C)C(F)F + [H] (hydrogen atom)  112.7

Sc1cnc(Cl)nc1:

bond  radicals formed                         bond dissociation enthalpy (kcal/mol)
S-H   [S]c1cnc(Cl)nc1 + [H] (hydrogen atom)   80.6
C-S   [SH] (sulfanyl radical) + Clc1nc[c]cn1  88.8
C-Cl  Sc1cn[c]nc1 + [Cl] (chlorine atom)      93.6
C-H   Sc1[c]nc(Cl)nc1 + [H] (hydrogen atom)   107.2

C=NC(=O)CC(C)=O:

bond  radicals formed                            bond dissociation enthalpy (kcal/mol)
C-C   C=N[C]=O + [CH2]C(C)=O                     64.0
C-N   C=[N] + CC(=O)C[C]=O                       74.8
C-C   [CH2]C(=O)N=C + C[C]=O (acetyl radical)    77.7
C-C   C=NC(=O)C[C]=O + [CH3] (methyl radical)    85.7
C-H   C=NC(=O)[CH]C(C)=O + [H] (hydrogen atom)   92.5
C-H   [CH2]C(=O)CC(=O)N=C + [H] (hydrogen atom)  96.5
C-H   [CH]=NC(=O)CC(C)=O + [H] (hydrogen atom)   100.2

C#CNC(=S)NS(C)=O:

bond  radicals formed                             bond dissociation enthalpy (kcal/mol)
N-S   C#CNC([NH])=S + C[S]=O                      47.6
C-S   C#CNC(=S)N[S]=O + [CH3] (methyl radical)    54.9
C-N   C#C[NH] + CS(=O)N[C]=S                      73.2
C-N   C#CN[C]=S + CS([NH])=O                      82.1
N-H   C#CNC(=S)[N]S(C)=O + [H] (hydrogen atom)    91.0
N-H   C#C[N]C(=S)NS(C)=O + [H] (hydrogen atom)    91.1
C-H   C#CNC(=S)NS([CH2])=O + [H] (hydrogen atom)  103.5
C-N   [C]#C + CS(=O)NC([NH])=S                    111.6
C-H   [C]#CNC(=S)NS(C)=O + [H] (hydrogen atom)    121.6

CN(C)CNCCO:

bond  radicals formed                          bond dissociation enthalpy (kcal/mol)
C-N   C[N]C + [CH2]NCCO                        77.0
C-N   [CH2]N(C)C + [NH]CCO                     79.6
C-N   [CH3] (methyl radical) + C[N]CNCCO       80.3
C-C   [CH2]NCN(C)C + [CH2]O                    83.6
C-N   CN(C)C[NH] + [CH2]CO                     87.6
C-H   CN(C)CNC[CH]O + [H] (hydrogen atom)      92.9
C-H   CN(C)CN[CH]CO + [H] (hydrogen atom)      93.5
C-H   CN(C)[CH]NCCO + [H] (hydrogen atom)      94.2
C-H   [CH2]N(C)CNCCO + [H] (hydrogen atom)     94.9
N-H   CN(C)C[N]CCO + [H] (hydrogen atom)       98.3
C-O   [CH2]CNCN(C)C + [OH] (hydroxyl radical)  98.6
O-H   CN(C)CNCC[O] + [H] (hydrogen atom)       107.5